# Reaction enthalpies from bond strengths (calculated, gas phase, 298.15 K, bond dissociation enthalpies in kcal/mol, ±0.5 kcal/mol)

CON1CC(Br)CC1=O + C → CN1CC(Br)CC1=O + CO
Broken: N-O in CON1CC(Br)CC1=O 59.8, C-H in C 104.7
Formed: N-C in CN1CC(Br)CC1=O 94.3, O-H in CO 104.7
ΔH = 164.5 - 199.0 = -34.5 kcal/mol

CON1CC(F)CC1=O + Cl → O=C1CC(F)CN1Cl + CO
Broken: N-O in CON1CC(F)CC1=O 59.9, Cl-H in Cl 103.0
Formed: N-Cl in O=C1CC(F)CN1Cl 63.3, O-H in CO 104.7
ΔH = 162.9 - 168.0 = -5.1 kcal/mol